# Molecules in contact, computed (isolated molecules, best geometry found, against the relaxed molecules far apart, ±0.4 kJ/mol)

pair,interaction energy (kJ/mol)
O=[N+]([O-])/C=C/Cl with CC#N,-22
NC[C@@H](N)O with S,-8
N#CC1CCC1 with OC=O,-37
CC#N with Oc1ccccn1,-17
C=CC[S@@](C)=O with O,-40
C[N+](C)(C)C with NC=O,-72